Calculated reaction energies (gas phase, 298.15 K, from a machine-learned potential, ±3 kJ/mol)

reaction	type	heat of reaction (kJ/mol)	ΔG (kJ/mol)
CSc1cncc(N)c1 + chlorine, ClCl = Nc1cncc(SCCl)c1 + hydrogen chloride, Cl	chlorination of a saturated carbon	-112	-110
CSc1cncc(N)c1 + hydrogen peroxide, OO = CS(=O)c1cncc(N)c1 + water, O	oxidation of the sulfur atom with hydrogen peroxide	-212	-206
CSc1cncc(N)c1 + chlorine, ClCl = CSc1cnc(Cl)c(N)c1 + hydrogen chloride, Cl	chlorination of the aromatic ring	-135	-132
CSc1cncc(N)c1 + nitric acid, O[N+](=O)[O-] = CSc1cnc([N+](=O)[O-])c(N)c1 + water, O	nitration of the aromatic ring with nitric acid	-132	-126
CSc1cncc(N)c1 + chlorine, ClCl = CSc1cncc(N)c1Cl + hydrogen chloride, Cl	chlorination of the aromatic ring	-122	-120
CSc1cncc(N)c1 + nitric acid, O[N+](=O)[O-] = CSc1cncc(N)c1[N+](=O)[O-] + water, O	nitration of the aromatic ring with nitric acid	-107	-100